Conformers (calculated, gas phase, atoms numbered as in the SMILES, hydrogens last, from a machine-learned potential, ±0.4 kJ/mol)

CC(=O)N[C@@H]1NCSC[C@@]1(Cl)CO

| conformer | shape | energy above the lowest (kJ/mol) |
| --- | --- | --- |
| 1 | C1-C2-N4-C5 174°; C2-N4-C5-N6 -137°; C9-C10-C12-O13 63°; C10-C12-O13-H26 84°; N4 on C5 equatorial; Cl11 on C10 axial; C12 on C10 equatorial; hydrogen bond O13-H···O3 1.85 Å | 0.0 |
| 2 | C1-C2-N4-C5 179°; C2-N4-C5-N6 -142°; C9-C10-C12-O13 64°; C10-C12-O13-H26 85°; N4 on C5 equatorial; Cl11 on C10 axial; C12 on C10 equatorial; hydrogen bond O13-H···O3 1.91 Å | 11.6 |
| 3 | C1-C2-N4-C5 175°; C2-N4-C5-N6 -129°; C9-C10-C12-O13 -54°; C10-C12-O13-H26 -66°; N4 on C5 equatorial; Cl11 on C10 axial; C12 on C10 equatorial | 19.6 |
| 4 | C1-C2-N4-C5 -169°; C2-N4-C5-N6 -64°; C9-C10-C12-O13 64°; C10-C12-O13-H26 37°; N4 on C5 axial; Cl11 on C10 equatorial; C12 on C10 axial; hydrogen bond N6-H···O3 2.22 Å; hydrogen bond O13-H···N6 2.02 Å | 28.1 |

CC(=O)N[C@@H]1NN(CC(=O)[C@@H]2CC[C@@H]2O)[C@@H]2CCC[C@H](N)C[C@@H]12

| conformer | shape | energy above the lowest (kJ/mol) |
| --- | --- | --- |
| 1 | C1-C2-N4-C5 -172°; C2-N4-C5-N6 56°; N6-N7-C8-C9 52°; N7-C8-C9-O10 51°; C8-C9-C11-C12 -160°; hydrogen bond N6-H···O3 2.23 Å | 0.0 |
| 2 | C1-C2-N4-C5 -8°; C2-N4-C5-N6 -83°; N6-N7-C8-C9 -80°; N7-C8-C9-O10 -165°; C8-C9-C11-C12 -179° | 5.8 |
| 3 | C1-C2-N4-C5 -180°; C2-N4-C5-N6 -178°; N6-N7-C8-C9 52°; N7-C8-C9-O10 -122°; C8-C9-C11-C12 164°; hydrogen bond N4-H···O10 2.28 Å | 7.0 |
| 4 | C1-C2-N4-C5 180°; C2-N4-C5-N6 -177°; N6-N7-C8-C9 65°; N7-C8-C9-O10 -18°; C8-C9-C11-C12 163°; hydrogen bond N6-H···O10 2.21 Å | 13.5 |

CC(=O)N[C@@H]1NN(CC(=O)[C@@H]2CC[C@@H]2O)[C@H]2CCC[C@@H](N)C[C@H]12

| conformer | shape | energy above the lowest (kJ/mol) |
| --- | --- | --- |
| 1 | C1-C2-N4-C5 -176°; C2-N4-C5-N6 58°; N6-N7-C8-C9 76°; N7-C8-C9-O10 165°; C8-C9-C11-C12 160°; hydrogen bond N6-H···O3 2.20 Å | 0.0 |
| 2 | C1-C2-N4-C5 -167°; C2-N4-C5-N6 54°; N6-N7-C8-C9 83°; N7-C8-C9-O10 153°; C8-C9-C11-C12 180° | 7.0 |
| 3 | C1-C2-N4-C5 166°; C2-N4-C5-N6 -148°; N6-N7-C8-C9 71°; N7-C8-C9-O10 -150°; C8-C9-C11-C12 159° | 8.8 |
| 4 | C1-C2-N4-C5 170°; C2-N4-C5-N6 -164°; N6-N7-C8-C9 71°; N7-C8-C9-O10 -150°; C8-C9-C11-C12 161° | 11.8 |
| 5 | C1-C2-N4-C5 179°; C2-N4-C5-N6 -158°; N6-N7-C8-C9 165°; N7-C8-C9-O10 -41°; C8-C9-C11-C12 -54°; hydrogen bond O15-H···O10 2.08 Å | 20.0 |

CC(=O)N[C@@H]1NN(CC(=O)[C@@H]2CC[C@H]2O)[C@@H]2CCC[C@H](N)C[C@H]12

| conformer | shape | energy above the lowest (kJ/mol) |
| --- | --- | --- |
| 1 | C1-C2-N4-C5 -15°; C2-N4-C5-N6 -89°; N6-N7-C8-C9 -72°; N7-C8-C9-O10 171°; C8-C9-C11-C12 -156° | 0.0 |
| 2 | C1-C2-N4-C5 178°; C2-N4-C5-N6 -145°; N6-N7-C8-C9 -67°; N7-C8-C9-O10 -2°; C8-C9-C11-C12 -100°; hydrogen bond N6-H···O10 2.23 Å | 10.8 |
| 3 | C1-C2-N4-C5 177°; C2-N4-C5-N6 -142°; N6-N7-C8-C9 -64°; N7-C8-C9-O10 131°; C8-C9-C11-C12 89° | 13.6 |
| 4 | C1-C2-N4-C5 177°; C2-N4-C5-N6 -143°; N6-N7-C8-C9 76°; N7-C8-C9-O10 107°; C8-C9-C11-C12 -143°; hydrogen bond N6-H···O15 2.15 Å | 15.8 |
| 5 | C1-C2-N4-C5 176°; C2-N4-C5-N6 -145°; N6-N7-C8-C9 59°; N7-C8-C9-O10 1°; C8-C9-C11-C12 88°; hydrogen bond N6-H···O10 2.20 Å | 18.7 |

CC(=O)N[C@@H]1NN(CC(=O)[C@H]2CC[C@@H]2O)[C@@H]2CCC[C@@H](N)C[C@H]12

| conformer | shape | energy above the lowest (kJ/mol) |
| --- | --- | --- |
| 1 | C1-C2-N4-C5 -179°; C2-N4-C5-N6 -147°; N6-N7-C8-C9 -87°; N7-C8-C9-O10 173°; C8-C9-C11-C12 -164°; hydrogen bond N4-H···O15 2.11 Å | 0.0 |
| 2 | C1-C2-N4-C5 178°; C2-N4-C5-N6 -53°; N6-N7-C8-C9 -71°; N7-C8-C9-O10 123°; C8-C9-C11-C12 -37°; hydrogen bond N6-H···O3 2.16 Å; hydrogen bond O15-H···O3 1.99 Å | 3.2 |
| 3 | C1-C2-N4-C5 177°; C2-N4-C5-N6 37°; N6-N7-C8-C9 -168°; N7-C8-C9-O10 -114°; C8-C9-C11-C12 177°; hydrogen bond N6-H···O3 1.99 Å | 9.4 |
| 4 | C1-C2-N4-C5 7°; C2-N4-C5-N6 -141°; N6-N7-C8-C9 -66°; N7-C8-C9-O10 2°; C8-C9-C11-C12 161°; hydrogen bond N6-H···O10 2.20 Å | 17.0 |

CC(=O)N[C@@H]1O[C@@](C)(B(O)O)CCCCS1

| conformer | shape | energy above the lowest (kJ/mol) |
| --- | --- | --- |
| 1 | C1-C2-N4-C5 174°; C2-N4-C5-O6 -98°; O6-C7-B9-O10 116°; C7-B9-O10-H25 -167°; C7-B9-O11-H26 167° | 0.0 |
| 2 | C1-C2-N4-C5 1°; C2-N4-C5-O6 -66°; O6-C7-B9-O10 106°; C7-B9-O10-H25 -3°; C7-B9-O11-H26 -3° | 12.4 |
| 3 | C1-C2-N4-C5 -8°; C2-N4-C5-O6 53°; O6-C7-B9-O10 90°; C7-B9-O10-H25 -177°; C7-B9-O11-H26 0° | 13.7 |
| 4 | C1-C2-N4-C5 -1°; C2-N4-C5-O6 -150°; O6-C7-B9-O10 94°; C7-B9-O10-H25 -177°; C7-B9-O11-H26 173° | 15.4 |